Bond dissociation enthalpies, computed (gas phase, 298.15 K, machine-learned potential, ±2 kJ/mol)

CC(C)(C)c1ccno1

| bond | radicals formed | bond dissociation enthalpy (kJ/mol) |
| --- | --- | --- |
| C-C | methyl radical ([CH3]) + C[C](C)c1ccno1 | 314.5 |
| C-C | tert-butyl radical (C[C](C)C) + [c]1ccno1 | 457.3 |
| C-H | [CH2]C(C)(C)c1ccno1 + hydrogen atom ([H]) | 431.3 |
| C-H | CC(C)(C)c1[c]cno1 + hydrogen atom ([H]) | 506.6 |
| C-H | CC(C)(C)c1c[c]no1 + hydrogen atom ([H]) | 487.5 |

CC(C)c1cc(-c2ccccc2)on1

| bond | radicals formed | bond dissociation enthalpy (kJ/mol) |
| --- | --- | --- |
| C-C | methyl radical ([CH3]) + C[CH]c1cc(-c2ccccc2)on1 | 332.7 |
| C-C | isopropyl radical (C[CH]C) + [c]1cc(-c2ccccc2)on1 | 450.8 |
| C-C | CC(C)c1c[c]on1 + phenyl radical ([c]1ccccc1) | 526.5 |
| C-H | [CH2]C(C)c1cc(-c2ccccc2)on1 + hydrogen atom ([H]) | 427.0 |
| C-H | C[C](C)c1cc(-c2ccccc2)on1 + hydrogen atom ([H]) | 367.9 |
| C-H | CC(C)c1[c]c(-c2ccccc2)on1 + hydrogen atom ([H]) | 503.7 |
| C-H | CC(C)c1cc(-c2[c]cccc2)on1 + hydrogen atom ([H]) | 472.2 |
| C-H | CC(C)c1cc(-c2c[c]ccc2)on1 + hydrogen atom ([H]) | 472.4 |
| C-H | CC(C)c1cc(-c2cc[c]cc2)on1 + hydrogen atom ([H]) | 473.0 |